# Conformers of C#CC[C@@H](C=C)C[C@H](C=C)CC, computed (isolated molecules, atoms numbered as in the SMILES, hydrogens last, from a machine-learned potential, ±0.4 kJ/mol)

| conformer | shape | ΔE (kJ/mol) |
| --- | --- | --- |
| 1 | C2-C3-C4-C5 -68°; C3-C4-C5-C6 111°; C3-C4-C7-C8 166°; C4-C7-C8-C9 -64°; C7-C8-C9-C10 117° | 0.0 |
| 2 | C2-C3-C4-C5 172°; C3-C4-C5-C6 11°; C3-C4-C7-C8 174°; C4-C7-C8-C9 -55°; C7-C8-C9-C10 123° | 0.3 |
| 3 | C2-C3-C4-C5 -67°; C3-C4-C5-C6 -120°; C3-C4-C7-C8 55°; C4-C7-C8-C9 -180°; C7-C8-C9-C10 -3° | 0.8 |
| 4 | C2-C3-C4-C5 -71°; C3-C4-C5-C6 125°; C3-C4-C7-C8 53°; C4-C7-C8-C9 -179°; C7-C8-C9-C10 113° | 1.9 |
| 5 | C2-C3-C4-C5 63°; C3-C4-C5-C6 -118°; C3-C4-C7-C8 174°; C4-C7-C8-C9 -72°; C7-C8-C9-C10 -11° | 2.8 |